Calculated enthalpies of isomers (isolated molecules, 298.15 K)

C7H6N2O2 (±0.2 kcal/mol)

isomer: enthalpy above the lowest of these (kcal/mol)
N#C/C(Cc1ccco1)=N\O: 0.0
N#C/C(Cc1ccco1)=N/O: 0.3

C8H6N2O2 (±0.2 kcal/mol)

N#C[C@@H]1NC(=O)[C@H]1c1ccco1: 0.0
N#C[C@@H]1NC(=O)[C@@H]1c1ccco1: 0.6

C8H8BrN (±0.2 kcal/mol)

Br/C=C\Cc1ccncc1: 0.0
Br/C=C/Cc1ccncc1: 0.7

C19H33NO2 (±0.9 kcal/mol)

CCO[C@@]12CCCCC[C@@H]1CCC[C@H]2C(=O)[C@H]1CCCNC1: 0.0
O=C(C[C@@H]1CNCOC1)[C@H]1CCCC[C@@H]2CCCCCC[C@H]21: 6.0
O[C@@H]([C@@H]1CCC[C@@H]2CCN[C@H]21)[C@@H]1[C@H]2CC[C@@H]2CCCC[C@@H]1O: 13.0

C5H10OS (±0.17 kcal/mol)

C/C=C(\O)CSC: 0.0
C/C=C(/O)CSC: 2.1

C17H30N4OSi (±1 kcal/mol)

C[Si](C)(CCCCc1cnncn1)N1CCO[C@@H]2CCC[C@H]2C1: 0.0
CCOc1ccc(C/N=N/[C@]2([Si](C)(C)C)C[C@H](C)C2)nc1NC: 18.8